Calculated geometry (isolated molecules, Å, at the energy minimum)

CP(C)/C=C/C=N\c1ccco1, C9H12NOP

24
CP(C)/C=C/C=N\c1ccco1 C9H12NOP
H -1.5640 -2.0015 1.3005
H -0.1691 1.2345 -2.1466
H 3.6151 1.0523 1.0535
H -3.8996 0.0585 -2.5320
N 0.3647 -1.8596 1.8201
H -2.2323 -0.0562 -3.1335
H 4.7877 -0.8943 2.5598
C 2.7190 -1.7760 2.4711
C -0.7771 2.0512 -1.7558
H 0.0337 0.4214 0.1951
H -0.9128 2.8019 -2.5338
C -0.6620 -1.4024 1.1926
C 3.2215 0.1448 1.4727
H -0.2562 2.5235 -0.9244
C -2.9921 0.6218 -2.7451
C 1.6047 -1.2925 1.8475
O 1.9077 -0.1020 1.2261
C -2.0041 0.0342 -0.2276
H -3.2309 1.3678 -3.5019
P -2.4320 1.4791 -1.2173
C -0.8157 -0.2250 0.3499
C 3.7675 -0.8428 2.2252
H -2.8295 -0.6464 -0.0272
H 2.7559 -2.6923 3.0311

Rotational constants (GHz): 2.009, 0.338, 0.300

CP(C)/C=C\C=N/c1ccco1, C9H12NOP

24
CP(C)/C=C\C=N/c1ccco1 C9H12NOP
H -1.7541 -1.0191 1.1342
H -0.0133 -1.2492 -0.4662
H 1.4892 -2.9452 -3.4392
C -2.9975 1.6772 1.4974
N 1.9170 0.7071 -0.9648
H -0.9211 -0.1204 4.0816
O 1.4206 -1.3585 -2.1163
C 3.0445 -1.3570 -3.6553
H -3.6564 0.8083 1.4638
C -1.8008 0.3382 3.6332
P -1.3173 1.2431 2.1088
C -0.0537 -0.3496 0.1284
C 1.9706 -2.0247 -3.1649
H 3.9075 0.5993 -2.9337
C 2.1733 -0.2206 -1.9305
H -2.9196 2.1045 0.4991
C -1.0379 -0.2049 1.0373
H -3.4323 2.4278 2.1572
C 0.9705 0.6664 -0.0921
H 0.9346 1.5165 0.5823
H -2.2167 1.0460 4.3497
H -2.5429 -0.4353 3.4285
C 3.1772 -0.1854 -2.8559
H 3.6585 -1.6643 -4.4823

Rotational constants (GHz): 2.764, 0.290, 0.281

CP(C)/C=C\C=N\c1ccco1, C9H12NOP

24
CP(C)/C=C\C=N\c1ccco1 C9H12NOP
C 2.5527 -4.2446 0.8159
C 0.7872 -0.3003 -0.3861
H -4.0210 2.1575 -0.4117
C 2.9063 -3.1903 -0.0784
C -0.3349 1.8449 -0.9140
H -2.5356 3.4180 1.6593
H -0.7785 3.2741 1.7392
H -2.8815 2.9401 -1.5250
N 1.8024 -1.0550 -0.6294
H 3.7659 -3.1155 -0.7190
C -1.6342 3.2645 1.0665
P -1.7409 1.6339 0.2232
H -3.2179 1.2016 -1.6588
H 0.0117 -0.5756 0.3262
C -3.0897 2.0285 -0.9626
C 0.6689 0.9650 -1.0855
H -1.5364 4.0840 0.3526
C 1.9230 -2.2515 0.0241
C 1.3839 -3.8705 1.3940
H 1.4682 1.1758 -1.7865
H 0.7437 -4.3302 2.1236
H -0.3123 2.7613 -1.5005
H 3.0903 -5.1563 1.0041
O 0.9787 -2.6594 0.9288

Rotational constants (GHz): 2.189, 0.298, 0.281

OCC[C@@H]1CC[C@@H](CC[C@@H]2C[C@@H]3[C@H]2[C@@H](Cl)CC[C@H]3NO)OC1, C17H30ClNO3

52
OCC[C@@H]1CC[C@@H](CC[C@@H]2C[C@@H]3[C@H]2[C@@H](Cl)CC[C@H]3NO)OC1 C17H30ClNO3
C -1.9453 0.0766 -1.2533
H -3.6965 1.3551 -5.9310
H 2.4458 1.1285 1.0732
H -2.3832 3.0118 -2.5610
O 0.8661 -4.0945 3.1991
H -3.9341 -0.3726 -1.9825
C -0.9662 1.2406 -1.2610
C 1.8945 -0.3022 2.6939
C -4.2757 2.0558 -5.3298
H -5.2833 2.0969 -5.7523
H -4.7586 2.3757 -3.2647
O -3.6293 3.3129 -5.4851
H 1.0402 -0.0887 3.3381
H 4.5740 -0.6087 4.8646
C 2.4497 -1.1050 0.7691
C -1.9784 2.1898 -3.1710
H 3.9570 0.3095 2.6640
C -3.0265 1.0901 -3.2903
H 0.9796 -5.0263 3.3954
H 2.0583 -1.5368 -0.1507
H -1.7081 2.5936 -4.1415
C 3.6868 -0.9681 4.3446
H -0.1801 -0.4082 0.8914
O -0.7796 1.7107 -2.5875
H 4.4618 -2.9841 4.1547
C 4.0196 -2.2145 3.5227
H -5.0615 0.7523 -3.8448
H -3.7593 1.2281 -1.2806
H 3.1122 -3.5580 2.1091
H 1.0559 1.7564 -0.8820
H 1.5922 -2.8182 4.4596
C -3.2591 0.4827 -1.9093
H -2.1211 -0.2593 -0.2302
H 2.9331 -1.1769 5.1076
H 0.9689 -2.1249 1.9600
H -2.6120 0.3150 -3.9448
C 0.4104 0.8878 -0.7344
H 0.8169 0.0832 -1.3523
C -4.3426 1.5761 -3.8889
N 2.0134 -3.5087 3.8447
C 3.1786 0.0983 3.3980
C 0.4252 0.4887 0.7350
C 1.8338 0.2402 1.2449
H 3.5365 -1.0522 0.6971
C 2.7934 -2.7954 2.8223
H -4.1678 3.9775 -5.0517
H -0.0288 1.2832 1.3353
H 4.7636 -1.9466 2.7689
Cl 2.9314 1.6619 4.2500
H -1.4914 -0.7532 -1.8027
H -1.3872 2.0605 -0.6566
C 1.9769 -1.7366 2.0972

Rotational constants (GHz): 0.529, 0.079, 0.072

C[Si](C)(C)c1ccc(N)c(CN)c1/C=N\O, C11H19N3OSi

35
C[Si](C)(C)c1ccc(N)c(CN)c1/C=N\O C11H19N3OSi
O 2.4200 -1.6249 0.5621
C 1.2712 -1.8016 -2.2344
H -0.2294 2.5682 -2.6561
C -0.1423 1.6974 -2.0181
H -1.1820 2.6123 -0.4087
N 2.6749 -1.5348 -2.5859
Si -1.3100 0.7571 1.8486
H -2.4380 -1.4747 2.0682
C -1.9726 2.4918 2.0698
H 3.0883 -2.0948 1.0666
H -2.7769 2.7155 1.3678
H 0.8272 1.1360 3.0379
H 3.1803 -1.3395 -1.7308
N 1.0198 0.5118 -3.7856
N 1.2412 -2.2489 1.0059
C -2.7409 -0.4281 2.0908
H 3.0886 -2.3658 -2.9888
H 0.7506 -2.0603 -3.1600
C 0.1947 -1.7003 0.5196
C 0.6260 -0.5676 -1.6643
C -0.0113 0.4485 3.1569
H -3.4976 -0.2810 1.3190
H -0.4371 0.6046 4.1502
H 0.3815 -0.5671 3.1148
H -1.1929 3.2443 1.9455
C 0.0942 -0.5203 -0.3736
H -3.2113 -0.2476 3.0595
H 1.1576 -2.6373 -1.5432
C -0.5857 0.6147 0.1210
H 1.0943 1.4110 -4.2312
C -0.6816 1.7123 -0.7413
H -2.3768 2.5968 3.0783
C 0.5175 0.5661 -2.4922
H -0.7174 -2.1663 0.8736
H 1.8757 -0.0275 -3.8421

Rotational constants (GHz): 0.721, 0.355, 0.270

C=C[C@@H]1COC(=O)[C@@H]1CCl, C7H9ClO2

19
C=C[C@@H]1COC(=O)[C@@H]1CCl C7H9ClO2
C -0.1818 1.1380 -1.5805
H -1.2165 -1.2645 -0.7471
C 1.0679 0.2335 0.1772
H 2.3085 -1.0779 1.3378
C 1.5335 -0.3152 -1.1621
H 0.2146 2.1522 -1.6361
H 1.6768 1.1211 0.3742
H -2.4995 0.2990 1.5556
C 1.2728 -0.7582 1.2950
H 0.6279 -1.6251 1.1870
Cl 0.8715 -0.0056 2.8634
C -0.3676 0.6796 -0.1318
C -2.3495 -0.4943 0.8353
O 0.7864 0.2346 -2.1474
H -3.0354 -1.3282 0.8611
C -1.3505 -0.4476 -0.0432
H -0.6818 1.4996 0.5110
O 2.4073 -1.1045 -1.3701
H -1.0845 1.0633 -2.1792

Rotational constants (GHz): 1.482, 0.934, 0.672